Computed isomers (isolated molecules, 298.15 K, ±0.9 kJ/mol)

C8H16O5

isomer                       enthalpy above the lowest of these (kJ/mol)
COCO[C@@H]1CO[C@@H](OCOC)C1  0
COCO[C@@H]1CO[C@H](OCOC)C1   11

C7H11BrS

isomer                          enthalpy above the lowest of these (kJ/mol)
CS[C@@H]1CC[C@@]2(Br)C[C@@H]12  2
CS[C@@H]1CC[C@]2(Br)C[C@H]12    0

C9H13NO2

isomer                 enthalpy above the lowest of these (kJ/mol)
C#CC/C(=N\CCC(C)=O)OC  0
C#CC/C(=N/CCC(C)=O)OC  24

C6H12N4OSi

isomer                      enthalpy above the lowest of these (kJ/mol)
C[Si](C)(C)n1cnc(/C=N/O)n1  5
C[Si](C)(C)n1cnc(/C=N\O)n1  0